Geometry and vibrations of COC(=O)[C@@H]1CCN[C@@H](CNc2cnc(F)c(C(N)=O)n2)C1, C13H18FN5O3, computed (isolated molecules, Å, at the energy minimum)

40
C13H18FN5O3
H 2.3543 0.8982 -3.6339
H 1.5279 1.3791 0.3144
H -2.0982 -0.9332 6.4382
H 4.0829 0.0540 -2.0168
N -4.3593 1.7141 1.9433
C -3.3323 1.3537 1.1854
N -2.2164 -0.6324 5.4898
N -2.2802 0.2225 2.9841
H -0.8435 1.8732 -0.2406
H 2.5032 -2.9899 -4.9749
H 0.2400 -0.8595 -1.0209
C 0.7171 0.8420 -2.2321
C 3.0842 -2.9608 -4.0569
C 2.7023 -0.1327 -0.3593
F -5.3944 1.7040 3.9221
H 3.3171 1.5609 -1.5232
H 4.1146 -3.2381 -4.2453
C -3.2672 0.1678 5.1987
H 3.4536 0.0288 0.4126
H -0.0686 0.6275 -2.9564
O -4.1011 0.5176 6.0092
H -3.3499 1.6747 0.1538
H -1.5423 -0.8475 4.7791
O 3.1338 -1.6231 -3.5448
N -1.2285 0.1543 0.9301
C 0.3687 0.2170 -0.8832
H 2.5924 -1.2144 -0.4784
O 0.9052 -1.7181 -3.3346
C 2.0605 0.3293 -2.7479
H -0.4047 -0.1106 1.4509
C -4.3493 1.3354 3.2011
H 0.7820 1.9280 -2.1146
H 2.6313 -3.6276 -3.3284
C 3.1458 0.4924 -1.6777
C -0.9300 0.7802 -0.3383
C -3.3085 0.5894 3.7527
C 1.9376 -1.1061 -3.2228
C -2.2741 0.5839 1.7010
H -1.7285 0.5789 -1.0548
N 1.4224 0.3871 0.1194

Frequencies (harmonic, cm-1): 18, 22, 26, 28, 50, 69, 98, 115, 135, 155, 159, 174, 186, 209, 237, 241, 246, 279, 333, 347, 360, 391, 400, 420, 435, 468, 471, 482, 534, 560, 566, 580, 591, 621, 644, 655, 671, 733, 758, 789, 800, 819, 834, 847, 874, 889, 901, 920, 952, 978, 986, 1011, 1040, 1077, 1091, 1110, 1128, 1144, 1146, 1152, 1177, 1186, 1206, 1211, 1217, 1229, 1244, 1262, 1293, 1305, 1327, 1336, 1344, 1362, 1375, 1382, 1384, 1400, 1410, 1413, 1434, 1472, 1478, 1482, 1487, 1495, 1497, 1502, 1508, 1524, 1533, 1592, 1609, 1633, 1774, 1786, 2950, 3023, 3027, 3036, 3047, 3054, 3064, 3066, 3096, 3097, 3110, 3149, 3181, 3198, 3462, 3567, 3605, 3752
Zero-point energy: 203.4 kcal/mol
Entropy at 298.15 K (vibrations below 60 cm^-1 counted as 60): 629.1 J/(mol K)
Rotational constants (GHz): 0.744, 0.091, 0.088